## Bonds broken and formed, calculated (gas phase, 298.15 K, bond dissociation enthalpies in kcal/mol, from a machine-learned potential, ±0.5 kcal/mol)

C1CC1CSCC1CC1 + CCl → CSCC1CC1 + ClCC1CC1
Broken: S-C in C1CC1CSCC1CC1 70.8, C-Cl in CCl 83.6
Formed: S-C in CSCC1CC1 73.5, C-Cl in ClCC1CC1 82.3
ΔH = 154.4 - 155.8 = -1.4 kcal/mol